Heats of reaction (computed, gas phase, 298.15 K, from a machine-learned potential, ±4 kJ/mol):

reaction: reaction enthalpy (kJ/mol), Gibbs energy of reaction (kJ/mol)
N#CCNC(=O)c1cc(CN)cc([N+](=O)[O-])c1 + O → N#CCNC(=O)c1cccc(CN)c1 + O[N+](=O)[O-]: 123.0, 116.5
CN + Cc1cccc(C(=O)NCC#N)c1 → N#CCNC(=O)c1cccc(CN)c1 + C: -19.1, -8.8
N#CCNC(=O)c1cc(CN)ccc1[N+](=O)[O-] + O → N#CCNC(=O)c1cccc(CN)c1 + O[N+](=O)[O-]: 104.2, 98.0
N#CCNC(=O)c1cccc(CN)c1Cl + Cl → N#CCNC(=O)c1cccc(CN)c1 + ClCl: 109.3, 105.6
N#CCNC(=O)c1cccc(C(N)Cl)c1 + Cl → N#CCNC(=O)c1cccc(CN)c1 + ClCl: 139.4, 134.3
NCc1cccc(C(=O)NCC(N)=O)c1 → N#CCNC(=O)c1cccc(CN)c1 + O: 96.6, 46.3
N#CCNC(=O)c1cc(Cl)cc(CN)c1 + Cl → N#CCNC(=O)c1cccc(CN)c1 + ClCl: 120.6, 117.9
N#CCN + NCc1cccc(C(=O)O)c1 → N#CCNC(=O)c1cccc(CN)c1 + O: -12.1, -6.0